Calculated enthalpies of isomers (gas phase, 298.15 K)

C20H28O3 (±0.014 eV):

isomer: enthalpy above the lowest of these (eV)
CCO[C@@]12C[C@@H]1C[C@@H](C#C[C@]13CC[C@@H]1CCO3)CC[C@H]2C(C)=O: 1.255
CCO[C@@]12C[C@@H]1C[C@H](C#C[C@]13CC[C@@H]1CCO3)CC[C@H]2C(C)=O: 1.134
CCO[C@@]12C[C@H]1C[C@@H](C#C[C@@]13CC[C@@H]1CCO3)CC[C@@H]2C(C)=O: 0.412
CCO[C@@]12C[C@@H]1C[C@H](C#C[C@]13CC[C@H]1CCO3)CC[C@@H]2C(C)=O: 0.000

C10H19ClN6O (±0.012 eV):

CC(C)(C)[C@@]1(Cc2nn[nH]n2)[C@@H](NN)CO[C@H]1Cl: 0.266
CC(C)(C)[C@@]1(Cc2nn[nH]n2)[C@@H](NN)CO[C@@H]1Cl: 0.076
CC(C)(C)[C@@]1(Cc2nn[nH]n2)[C@H](NN)CO[C@@H]1Cl: 0.032
CC(C)(C)[C@]1(Cc2nn[nH]n2)[C@@H](NN)CO[C@@H]1Cl: 0.000

C3H8N2O (±0.007 eV):

CN(C)/C=N\O: 0.141
CN(C)/C=N/O: 0.000

C13H23ClN2OSSi (±0.013 eV):

CC(C)(C)[C@@H](CCO)[Si](C)(C)/C=C(/Cl)c1ncsn1: 0.036
CC(C)(C)[C@@H](CCO)[Si](C)(C)/C=C(\Cl)c1ncsn1: 0.000

C12H10N2 (±0.03 eV):

C#Cc1ccc(-c2ccc(N)cc2)[nH]1: 1.603
N#Cc1cc2cccc(C3CC3)c2[nH]1: 0.931
N#Cc1cccc2cc(C3CC3)[nH]c12: 0.810
N#CCc1ccc(-c2ccccc2)[nH]1: 0.322
N#Cc1ccc2cccc(CN)c2c1: 0.056
N#Cc1cccc2ccc(CN)cc12: 0.000

C11H14OS (±0.01 eV):

CC(C)CC(=O)/C=C\c1cccs1: 0.186
CC(C)CC(=O)/C=C/c1cccs1: 0.000

C6H11FN4 (±0.009 eV):

CN[C@@H](C)[C@@H](F)c1cn[nH]n1: 0.007
CN[C@@H](C)[C@H](F)c1cn[nH]n1: 0.000

C11H14O4S2 (±0.012 eV):

Oc1cc(O[C@@H]2OCC[C@@H]3SCC[C@@H]23)c(O)s1: 0.055
Oc1cc(O[C@@H]2OCC[C@H]3SCC[C@H]23)c(O)s1: 0.027
Oc1cc(O[C@@H]2OCC[C@@H]3SCC[C@H]23)c(O)s1: 0.026
Oc1cc(O[C@@H]2OCC[C@H]3SCC[C@@H]23)c(O)s1: 0.000